## Acidities (calculated, gas phase, 298.15 K, ±1.9 kJ/mol)

### N#CC(N)CC1CC1

{"ion_formed": "N#C[C-](N)CC1CC1", "atom": "C", "deprotonation_enthalpy_kj_per_mol": 1573}
{"ion_formed": "N#CC([NH-])CC1CC1", "atom": "N", "deprotonation_enthalpy_kj_per_mol": 1580}

### N#CC(N)CCO

{"ion_formed": "N#CC(N)CC[O-]", "atom": "O", "deprotonation_enthalpy_kj_per_mol": 1504}
{"ion_formed": "N#CC([NH-])CCO", "atom": "N", "deprotonation_enthalpy_kj_per_mol": 1521}
{"ion_formed": "N#C[C-](N)CCO", "atom": "C", "deprotonation_enthalpy_kj_per_mol": 1539}

### N#CC(N)COC(F)(F)F

{"ion_formed": "N#CC([NH-])COC(F)(F)F", "atom": "N", "deprotonation_enthalpy_kj_per_mol": 1535}

### N#CC(N)Cc1ccc(F)cc1

{"ion_formed": "N#C[C-](N)Cc1ccc(F)cc1", "atom": "C", "deprotonation_enthalpy_kj_per_mol": 1547}
{"ion_formed": "N#CC([NH-])Cc1ccc(F)cc1", "atom": "N", "deprotonation_enthalpy_kj_per_mol": 1559}

### N#CCC(N)C#N

{"ion_formed": "N#C[CH-]C(N)C#N", "atom": "C", "deprotonation_enthalpy_kj_per_mol": 1488}
{"ion_formed": "N#CC[C-](N)C#N", "atom": "C", "deprotonation_enthalpy_kj_per_mol": 1510}
{"ion_formed": "N#CCC([NH-])C#N", "atom": "N", "deprotonation_enthalpy_kj_per_mol": 1527}

### N#CCC(N)C1CO1

{"ion_formed": "N#C[CH-]C(N)C1CO1", "atom": "C", "deprotonation_enthalpy_kj_per_mol": 1528}
{"ion_formed": "N#CCC([NH-])C1CO1", "atom": "N", "deprotonation_enthalpy_kj_per_mol": 1578}

### N#CCC(N)CC=O

{"ion_formed": "N#CCC(N)[CH-]C=O", "atom": "C", "deprotonation_enthalpy_kj_per_mol": 1461}
{"ion_formed": "N#C[CH-]C(N)CC=O", "atom": "C", "deprotonation_enthalpy_kj_per_mol": 1524}
{"ion_formed": "N#CCC([NH-])CC=O", "atom": "N", "deprotonation_enthalpy_kj_per_mol": 1562}

### N#CCC(N)CCF

{"ion_formed": "N#C[CH-]C(N)CCF", "atom": "C", "deprotonation_enthalpy_kj_per_mol": 1534}
{"ion_formed": "N#CCC([NH-])CCF", "atom": "N", "deprotonation_enthalpy_kj_per_mol": 1575}